Bird cut from germanium, Ge23H30, heated, 1.5 ps at each temperature, calculated:

temperature (K),bonds left from before heating,pieces,outcome
300,100%,1,holds its shape
700,100%,1,holds its shape
1100,100%,1,holds its shape
1600,100%,1,holds its shape
2200,100%,1,holds its shape

Cup cut from germanium, Ge72H82, heated, 1.5 ps at each temperature:

| temperature (K) | bonds left from before heating | pieces | outcome |
| --- | --- | --- | --- |
| 300 | 100% | 1 | holds its shape |
| 700 | 100% | 1 | holds its shape |
| 1100 | 100% | 1 | holds its shape |
| 1600 | 100% | 1 | holds its shape |
| 2200 | 83% | 1 | rearranges |

Dumbbell cut from copper chloride, Cu10Cl10:

Root-mean-square spreads of the atoms along three axes (Å): as cut 4.8 × 1.5 × 1.4, relaxed 2.5 × 1.6 × 1.5

Energy released: 19.8 eV, ±2%

As cut (Å):
Cl -6.69 -1.34 1.36
Cl -6.64 1.34 -1.34
Cu -5.29 0.01 0.01
Cu -5.33 2.67 2.69
Cl -3.99 -1.34 -1.32
Cl -3.97 1.32 1.36
Cu -2.64 0.01 2.66
Cu -2.65 2.66 0.01
Cl -1.31 1.33 -1.34
Cu 0.02 0.00 -0.02
Cl 1.32 1.33 1.35
Cu 2.65 2.65 -0.02
Cl 3.98 -1.32 1.31
Cl 3.99 1.30 -1.31
Cu 5.29 -0.00 -0.01
Cu 5.33 2.65 -2.69
Cu 5.29 2.68 2.66
Cl 6.61 -1.30 -1.33
Cl 6.62 1.34 1.34
Cu 7.96 2.68 -0.01

Relaxed (Å):
Cl (-2.02, -0.26, 2.81); Cl (-3.73, 0.40, -1.08); Cu (-2.06, -0.98, -1.13); Cu (-2.92, 0.35, 0.93); Cl (-0.58, -2.50, -0.61); Cl (-1.53, 2.91, 0.88); Cu (-1.00, -1.40, 1.24); Cu (-0.98, 1.82, -0.90); Cl (-0.18, 0.65, -2.52); Cu (-0.07, 1.35, 1.51); Cl (1.56, 3.18, 2.86); Cu (1.57, 3.51, 0.74); Cl (1.43, -0.28, 1.49); Cl (1.71, 3.98, -1.34); Cu (0.77, -0.14, -0.65); Cu (2.41, 1.96, -1.50); Cu (3.38, 2.18, 2.33); Cl (3.31, 0.01, -1.70); Cl (5.26, 1.29, 1.88); Cu (4.21, 0.66, 0.13)

Fish cut from magnesium oxide, Mg18O18, heated, 1.5 ps at each temperature:

| temperature (K) | bonds left from before heating | pieces | outcome |
| --- | --- | --- | --- |
| 300 | 100% | 1 | bends but holds |
| 700 | 98% | 1 | bends but holds |
| 1100 | 94% | 1 | bends but holds |
| 1600 | 82% | 1 | rearranges |
| 2200 | 76% | 1 | rearranges |

Relaxed (Å):
O (-5.73, 2.35, -1.21); O (-7.08, -0.51, -1.71); Mg (-5.60, -0.69, -0.59); O (-5.35, 0.16, 1.14); Mg (-6.99, 1.25, -1.99); Mg (-5.37, 2.00, 0.68); O (-3.78, -0.21, -1.13); Mg (-3.42, 0.22, 0.86); Mg (-3.83, 1.83, -1.43); O (-3.48, 2.24, 0.56); Mg (-1.88, -0.09, -1.43); O (-1.51, 0.17, 0.61); O (-1.96, 1.85, -1.85); Mg (-1.59, 2.17, 0.17); O (0.03, -0.18, -1.69); Mg (0.28, -0.44, 0.25); O (1.31, -2.08, 0.46); Mg (-0.02, 1.89, -2.02); O (0.20, 2.70, -0.21); O (2.32, -2.15, -2.77); Mg (2.73, -2.02, -0.83); Mg (1.61, -0.25, -2.75); O (2.01, 0.52, 1.25); Mg (2.42, -1.31, 1.73); O (1.58, 1.68, -3.08); Mg (1.80, 2.32, 0.58); O (4.07, -1.48, 0.77); O (3.37, -0.20, -1.70); Mg (3.71, 0.45, 0.17); Mg (3.20, 2.09, -2.30); O (3.53, 2.45, -0.29); Mg (5.21, 0.19, -2.14); O (5.75, 0.56, -0.25); O (5.12, 2.03, -2.59); Mg (5.39, 2.39, -0.76); Mg (5.93, -1.21, 0.52)

Ring cut from silicon carbide, C20H72Si20, heated, 1.5 ps at each temperature:

| temperature (K) | bonds left from before heating | pieces | outcome |
| --- | --- | --- | --- |
| 300 | 100% | 1 | holds its shape |
| 700 | 100% | 1 | holds its shape |
| 1100 | 100% | 1 | bends but holds |
| 1600 | 100% | 1 | bends but holds |
| 2200 | 100% | 1 | bends but holds |

Stool cut from gold, Au40:

Root-mean-square spreads of the atoms along three axes (Å): as cut 4.2 × 4.2 × 3.6, relaxed 3.2 × 2.6 × 2.1

Energy released: 40.1 eV, error not measured